Boat cut from potassium bromide, K16Br16, computed

Root-mean-square spreads of the atoms along three axes (Å): as cut 5.3 × 4.2 × 1.4, relaxed 4.3 × 2.9 × 1.6

Energy released: 8.1 eV, ±2%

As cut (Å):
K -9.62 0.01 3.21
Br -9.58 3.24 3.19
K -6.38 -0.04 0.03
Br -6.40 0.02 3.21
Br -6.37 3.19 -0.02
K -6.37 3.23 3.19
Br -3.17 -0.02 0.03
K -3.24 -0.02 3.21
K -3.20 3.20 0.03
Br -3.21 3.20 3.18
K -0.02 -0.04 -0.02
Br 0.01 -0.03 3.20
K 0.02 0.02 6.40
Br -0.01 0.04 9.61
K -0.00 0.02 12.78
Br 0.01 0.03 16.00
Br 0.01 3.18 -0.01
K -0.02 3.21 3.17
Br 3.19 -0.01 0.01
K 3.19 -0.02 3.22
K 3.25 0.01 9.62
Br 3.19 -0.01 12.83
K 3.24 3.21 -0.01
Br 3.21 3.19 3.20
K 6.41 0.03 0.01
Br 6.42 0.00 3.18
K 6.41 -0.02 6.42
Br 6.40 0.01 9.64
Br 6.42 3.18 -0.01
K 6.37 3.19 3.20
K 9.59 0.00 3.18
Br 9.63 3.19 3.20

Relaxed (Å):
K (-5.08, -0.80, 7.70); Br (-4.90, 2.22, 8.21); K (-6.30, 0.09, 1.68); Br (-5.90, -0.56, 4.68); Br (-6.20, 3.13, 2.07); K (-5.57, 2.66, 5.16); Br (-3.28, -0.24, 0.87); K (-2.70, -0.60, 4.02); K (-3.14, 2.94, 1.42); Br (-2.46, 2.57, 4.54); K (-0.13, -0.23, 0.51); Br (0.56, -0.47, 3.62); K (0.94, -0.63, 6.79); Br (1.35, 3.00, 6.80); K (-1.75, 1.91, 7.84); Br (-2.12, -1.27, 7.00); Br (-0.08, 2.96, 0.52); K (0.55, 2.81, 3.69); Br (2.99, -0.45, -0.06); K (3.65, -0.23, 3.11); K (2.94, 1.66, 9.16); Br (0.38, 0.31, 9.78); K (2.99, 2.77, -0.29); Br (3.67, 2.98, 2.79); K (6.05, -0.31, -0.54); Br (6.82, -0.33, 2.51); K (4.33, 3.36, 5.77); Br (4.25, 0.15, 6.55); Br (6.11, 2.73, -0.86); K (6.82, 2.92, 2.19); K (7.25, 0.14, 5.56); Br (7.40, 3.19, 5.31)